Bond strengths (computed, gas phase, 298.15 K, ±1.8 kJ/mol)

CC(C)C=NCN:

bond	radicals formed	bond dissociation enthalpy (kJ/mol)
C-C	[CH3] + C[CH]C=NCN	320
C-C	C[CH]C + [CH]=NCN	370
C-N	CC(C)C=[N] + [CH2]N	294
C-N	[CH2]N=CC(C)C + [NH2]	323
C-H	[CH2]C(C)C=NCN + [H]	427
C-H	C[C](C)C=NCN + [H]	352
C-H	CC(C)[C]=NCN + [H]	405
C-H	CC(C)C=N[CH]N + [H]	331
N-H	CC(C)C=NC[NH] + [H]	423

CC(C)CN=CCN:

bond	radicals formed	bond dissociation enthalpy (kJ/mol)
C-C	[CH3] + C[CH]CN=CCN	373
C-C	C[CH]C + [CH2]N=CCN	324
C-N	[CH2]C(C)C + [N]=CCN	318
C-C	[CH]=NCC(C)C + [CH2]N	347
C-N	[CH2]C=NCC(C)C + [NH2]	312
C-H	[CH2]C(C)CN=CCN + [H]	426
C-H	C[C](C)CN=CCN + [H]	409
C-H	CC(C)[CH]N=CCN + [H]	366
C-H	CC(C)CN=[C]CN + [H]	404
C-H	CC(C)CN=C[CH]N + [H]	317
N-H	CC(C)CN=CC[NH] + [H]	419

CC=NCC#N:

bond	radicals formed	bond dissociation enthalpy (kJ/mol)
C-C	[CH3] + [CH]=NCC#N	389
C-N	CC=[N] + [CH2]C#N	273
C-C	[CH2]N=CC + [C]#N	443
C-H	[CH2]C=NCC#N + [H]	384
C-H	C[C]=NCC#N + [H]	409
C-H	CC=N[CH]C#N + [H]	348

CC=NCC(C)C:

bond	radicals formed	bond dissociation enthalpy (kJ/mol)
C-C	[CH3] + [CH]=NCC(C)C	380
C-N	CC=[N] + [CH2]C(C)C	317
C-C	[CH2]N=CC + C[CH]C	323
C-C	C[CH]CN=CC + [CH3]	376
C-H	[CH2]C=NCC(C)C + [H]	380
C-H	C[C]=NCC(C)C + [H]	405
C-H	CC=N[CH]C(C)C + [H]	365
C-H	CC=NC[C](C)C + [H]	410
C-H	[CH2]C(C)CN=CC + [H]	425

CC=NCF:

bond	radicals formed	bond dissociation enthalpy (kJ/mol)
C-C	[CH3] + [CH]=NCF	393
C-N	CC=[N] + [CH2]F	339
C-F	[CH2]N=CC + [F]	440
C-H	[CH2]C=NCF + [H]	382
C-H	C[C]=NCF + [H]	416
C-H	CC=N[CH]F + [H]	359

CC=NCN(C)C:

bond	radicals formed	bond dissociation enthalpy (kJ/mol)
C-C	[CH3] + [CH]=NCN(C)C	378
C-N	CC=[N] + [CH2]N(C)C	287
C-N	[CH2]N=CC + C[N]C	292
C-N	CC=NC[N]C + [CH3]	338
C-H	[CH2]C=NCN(C)C + [H]	381
C-H	C[C]=NCN(C)C + [H]	403
C-H	CC=N[CH]N(C)C + [H]	328
C-H	[CH2]N(C)CN=CC + [H]	396

CC=NCOC(C)=O:

bond	radicals formed	bond dissociation enthalpy (kJ/mol)
C-C	[CH3] + [CH]=NCOC(C)=O	387
C-N	CC=[N] + [CH2]OC(C)=O	317
C-O	[CH2]N=CC + CC([O])=O	329
C-O	CC=NC[O] + C[C]=O	407
C-C	CC=NCO[C]=O + [CH3]	392
C-H	[CH2]C=NCOC(C)=O + [H]	383
C-H	C[C]=NCOC(C)=O + [H]	410
C-H	CC=N[CH]OC(C)=O + [H]	354
C-H	[CH2]C(=O)OCN=CC + [H]	413

CCC=NC:

bond	radicals formed	bond dissociation enthalpy (kJ/mol)
C-C	[CH3] + [CH2]C=NC	328
C-C	[CH2]C + [CH]=NC	373
C-N	CCC=[N] + [CH3]	309
C-H	[CH2]CC=NC + [H]	426
C-H	C[CH]C=NC + [H]	363
C-H	CC[C]=NC + [H]	403
C-H	[CH2]N=CCC + [H]	372